# Reaction energies, calculated (gas phase, 298.15 K, ±0.019 to 0.05 eV)

| reaction | reaction enthalpy (eV) | ΔG (eV) |
| --- | --- | --- |
| Cc1cccc(C(=O)O)c1Cc1ccccc1 → Cc1ccccc1Cc1ccccc1 + carbon dioxide (O=C=O) | -0.299 | -0.791 |
| Cc1cccc(C(=O)O)c1Cc1ccccc1 + nitric acid (O[N+](=O)[O-]) → Cc1cccc(C(=O)O)c1Cc1ccc([N+](=O)[O-])cc1 + water (O) | -1.348 | -1.272 |
| Cc1cccc(C(=O)O)c1Cc1ccccc1 + nitric acid (O[N+](=O)[O-]) → Cc1cccc(C(=O)O)c1Cc1ccccc1[N+](=O)[O-] + water (O) | -1.248 | -1.162 |
| Cc1cccc(C(=O)O)c1Cc1ccccc1 + chlorine (ClCl) → Cc1cccc(C(=O)O)c1Cc1ccccc1Cl + hydrogen chloride (Cl) | -1.310 | -1.275 |
| O[SiH2]Cc1ccccc1 + chlorine (ClCl) → O[SiH2]C(Cl)c1ccccc1 + hydrogen chloride (Cl) | -1.164 | -1.140 |
| O[SiH2]Cc1ccccc1 + chlorine (ClCl) → O[SiH2]Cc1cccc(Cl)c1 + hydrogen chloride (Cl) | -1.278 | -1.253 |
| O[SiH2]Cc1ccccc1 + methane (C) → C[SiH2]O + toluene (Cc1ccccc1) | 0.111 | -0.018 |
| O[SiH2]Cc1ccccc1 + chlorine (ClCl) → O[SiH2]Cc1ccccc1Cl + hydrogen chloride (Cl) | -1.300 | -1.262 |
| CC(C)C(O)C(O)CC1CC1 → CC(C)C(O)C(=O)CC1CC1 + hydrogen ([H][H]) | 0.607 | 0.204 |
| CC(C)C(O)C(O)CC1CC1 + methane (C) → ethane (CC) + CCC(O)C(O)CC1CC1 | 0.190 | 0.126 |
| CC(C)C(O)C(O)CC1CC1 → CC(C)C(=O)C(O)CC1CC1 + hydrogen ([H][H]) | 0.616 | 0.217 |
| CC(C)C(O)C(O)CC1CC1 → CC(C)C(O)=CCC1CC1 + water (O) | 0.332 | -0.186 |
| CS(=O)C(O)S + chlorine (ClCl) → CS(=O)C(O)(S)Cl + hydrogen chloride (Cl) | -1.186 | -1.153 |
| CS(=O)C(O)S → CS(=O)C(=O)S + hydrogen ([H][H]) | 0.464 | 0.090 |
| CS(=O)C(O)S + chlorine (ClCl) → O=S(CCl)C(O)S + hydrogen chloride (Cl) | -1.084 | -1.061 |
| C1CCC2CCC2CC1 + hydrogen ([H][H]) → CC1CCCCCC1C | -1.338 | -0.994 |
| C1CCC2CCC2CC1 + chlorine (ClCl) → ClC1CCCC2CCC2C1 + hydrogen chloride (Cl) | -1.399 | -1.376 |
| C1CCC2CCC2CC1 + hydrogen ([H][H]) → CCC1CCCCCC1 | -1.299 | -0.978 |
| C1CCC2CCC2CC1 + chlorine (ClCl) → ClC1CCC2CCC2CC1 + hydrogen chloride (Cl) | -1.401 | -1.371 |
| Cc1ccc(CC(C(=O)O)C(C)(C)C)cc1 + chlorine (ClCl) → Cc1ccc(CC(C(=O)O)C(C)(C)C)c(Cl)c1 + hydrogen chloride (Cl) | -1.340 | -1.298 |
| Cc1ccc(CC(C(=O)O)C(C)(C)C)cc1 + chlorine (ClCl) → Cc1ccc(C(Cl)C(C(=O)O)C(C)(C)C)cc1 + hydrogen chloride (Cl) | -1.178 | -1.119 |
| Cc1ccc(CC(C(=O)O)C(C)(C)C)cc1 + methylamine (CN) → CNC(=O)C(Cc1ccc(C)cc1)C(C)(C)C + water (O) | -0.339 | -0.305 |
| Cc1ccc(CC(C(=O)O)C(C)(C)C)cc1 + methane (C) → isobutane (CC(C)C) + Cc1ccc(CC(C)C(=O)O)cc1 | 0.153 | 0.043 |
| CC(CCCO)C(C)(C)C + methane (C) → CCC(C)C(C)(C)C + ethanol (CCO) | 0.119 | 0.017 |
| CC(CCCO)C(C)(C)C + chlorine (ClCl) → CC(CCC(O)Cl)C(C)(C)C + hydrogen chloride (Cl) | -1.523 | -1.475 |
| CC(CCCO)C(C)(C)C → CC(CCC=O)C(C)(C)C + hydrogen ([H][H]) | 0.681 | 0.319 |
| CC(CCCO)C(C)(C)C + methane (C) → neopentane (CC(C)(C)C) + CCCCCO | 0.002 | -0.059 |
| C=CCC(c1ccccc1)S(C)=O + nitric acid (O[N+](=O)[O-]) → C=CCC(c1ccccc1[N+](=O)[O-])S(C)=O + water (O) | -1.136 | -1.036 |
| C=CCC(c1ccccc1)S(C)=O + chlorine (ClCl) → C=CCC(c1ccccc1Cl)S(C)=O + hydrogen chloride (Cl) | -1.286 | -1.240 |
| C=CCC(c1ccccc1)S(C)=O + hydrogen chloride (Cl) → CC(Cl)CC(c1ccccc1)S(C)=O | -0.808 | -0.322 |
| C=CCC(c1ccccc1)S(C)=O + chlorine (ClCl) → C=CC(Cl)C(c1ccccc1)S(C)=O + hydrogen chloride (Cl) | -1.246 | -1.200 |
| CP(C)CNC(=O)C(N)c1ccc(Cl)cc1 + water (O) → CP(C)CN + NC(C(=O)O)c1ccc(Cl)cc1 | 0.519 | 0.375 |
| CP(C)CNC(=O)C(N)c1ccc(Cl)cc1 + methane (C) → CC(=O)NCP(C)C + NCc1ccc(Cl)cc1 | 0.360 | 0.149 |
| CP(C)CNC(=O)C(N)c1ccc(Cl)cc1 + chlorine (ClCl) → CP(C)CNC(=O)C(N)c1ccc(Cl)c(Cl)c1 + hydrogen chloride (Cl) | -1.143 | -1.119 |
| CP(C)CNC(=O)C(N)c1ccc(Cl)cc1 + chlorine (ClCl) → CP(C)CNC(=O)C(N)(Cl)c1ccc(Cl)cc1 + hydrogen chloride (Cl) | -1.294 | -1.252 |
| CC(=O)NCC(N)CC(C)C + chlorine (ClCl) → CC(=O)NCC(N)C(Cl)C(C)C + hydrogen chloride (Cl) | -1.266 | -1.245 |
| CC(=O)NCC(N)CC(C)C + water (O) → acetic acid (CC(=O)O) + CC(C)CC(N)CN | 0.327 | 0.249 |
| CC(=O)NCC(N)CC(C)C + methane (C) → CC(=O)NCC(C)N + isobutane (CC(C)C) | 0.107 | 0.015 |
| CC(=O)NCC(N)CC(C)C + chlorine (ClCl) → CC(=O)NCC(N)CC(C)CCl + hydrogen chloride (Cl) | -1.169 | -1.148 |
| NC1CCN(F)C1 + chlorine (ClCl) → NC1CCN(F)C1Cl + hydrogen chloride (Cl) | -1.284 | -1.246 |
| NC1CCN(F)C1 + chlorine (ClCl) → NC1CC(Cl)N(F)C1 + hydrogen chloride (Cl) | -1.289 | -1.252 |
| O=C(O)CNCO + chlorine (ClCl) → O=C(O)CNC(O)Cl + hydrogen chloride (Cl) | -1.408 | -1.397 |
| O=C(O)CNCO + methane (C) → acetic acid (CC(=O)O) + CNCO | 0.212 | 0.080 |
| O=C(O)CNCO + methane (C) → CCNCO + formic acid (O=CO) | 0.456 | 0.348 |
| O=C(O)CNCO + methanol (CO) → COC(=O)CNCO + water (O) | -0.125 | -0.100 |